## Geometry (computed, isolated molecules, Å, at the energy minimum)

23
C6H10O6S
H -1.567 2.023 1.690
H -0.025 1.153 1.362
S -0.461 2.851 -0.211
H -1.407 2.222 -2.230
H 3.272 -1.941 0.423
O -1.207 4.075 -0.203
C -0.528 2.117 1.387
H -1.181 -2.620 -0.472
H 2.423 -2.885 1.662
O 0.902 -0.914 0.932
H 0.002 2.809 2.038
O -2.274 -0.361 0.149
H 3.191 -3.721 0.281
O -0.825 0.471 -1.371
C 2.671 -2.828 0.606
H -0.265 -1.908 -1.813
C -1.423 1.749 -1.251
O 0.894 2.828 -0.669
C -0.563 -1.778 -0.776
H -2.432 1.687 -0.853
C -1.342 -0.505 -0.591
C 0.673 -1.746 0.093
O 1.471 -2.777 -0.183

Structure: COC(=O)CC(=O)OCS(C)(=O)=O

26
C9H12BrN3O
H -1.021 0.757 2.751
O -0.327 -0.976 -3.693
H -0.457 -3.475 -4.100
H -0.116 0.545 -1.714
H -1.993 1.483 1.464
H 0.162 3.433 0.462
N -0.374 -3.184 -3.144
H -0.968 2.506 2.476
C -1.038 1.533 1.989
Br 0.022 -3.695 1.949
H 2.305 1.322 1.118
C -0.299 -1.869 -2.867
H 1.533 2.413 2.273
C -0.026 -2.256 0.727
C 1.453 1.440 1.789
N -0.142 -2.592 -0.549
H -0.339 -3.849 -2.392
C 0.132 1.361 1.016
C 0.089 2.465 -0.034
H -0.844 2.450 -0.598
N 0.061 -1.049 1.248
C 0.030 -0.015 0.390
H 0.919 2.387 -0.737
C -0.171 -1.560 -1.396
C -0.087 -0.242 -0.979
H 1.499 0.664 2.549

Structure: CC(C)(C)c1cc(C(N)=O)nc(Br)n1

24
C6H15BOSi
H 2.572 1.401 -2.474
C 1.935 -0.318 -1.385
H -1.790 1.150 2.777
H -2.773 -0.906 -0.823
H -3.165 0.435 1.936
C -0.630 -1.624 1.541
O 1.293 -1.306 -1.727
H -1.532 -2.194 1.768
H 2.361 -0.361 0.944
H 2.901 -0.154 -3.287
C 0.505 1.054 0.474
H 0.229 1.788 -0.286
H -0.092 -1.461 2.476
H 0.644 1.549 1.437
H 3.883 0.388 -1.896
H -2.116 0.606 -1.446
Si -1.064 -0.012 0.709
H -2.456 1.939 1.347
H -1.183 -0.890 -1.595
H -0.002 -2.235 0.890
C -2.225 0.971 1.793
C -1.855 -0.329 -0.947
C 2.882 0.365 -2.331
B 1.679 0.145 0.104

Structure: CC(=O)BC[Si](C)(C)C